Bond lengths and angles of CC#CCC(=O)OCOC (calculated, gas phase, atoms numbered as in the SMILES, hydrogens last):

bond,length (Å)
C1-C2,1.459
C2#C3,1.204
C3-C4,1.456
C4-C5,1.514
C5=O6,1.199
C5-O7,1.351
O7-C8,1.438
C8-O9,1.377
O9-C10,1.420

angle,value (degrees)
C1-C2-C3,179.4
C2-C3-C4,179.5
C3-C4-C5,113.5
C4-C5-O6,126.2
C4-C5-O7,108.9
O6-C5-O7,124.9
C5-O7-C8,117.2
O7-C8-O9,111.7
C8-O9-C10,113.8